**Conformers (computed, isolated molecules, atoms numbered as in the SMILES, hydrogens last, ±0.1 kcal/mol)**

**C=C(CC)CO/C=C\C(C)C**

conformer: shape, ΔE (kcal/mol)
1: C1-C2-C3-C4 1°; C1-C2-C5-O6 128°; C2-C5-O6-C7 -67°; C5-O6-C7-C8 156°; C7-C8-C9-C10 -122°, 0.00
2: C1-C2-C3-C4 -124°; C1-C2-C5-O6 -135°; C2-C5-O6-C7 67°; C5-O6-C7-C8 -155°; C7-C8-C9-C10 -115°, 0.01
3: C1-C2-C3-C4 -124°; C1-C2-C5-O6 -134°; C2-C5-O6-C7 -176°; C5-O6-C7-C8 164°; C7-C8-C9-C10 -119°, 0.98
4: C1-C2-C3-C4 1°; C1-C2-C5-O6 -123°; C2-C5-O6-C7 -176°; C5-O6-C7-C8 -167°; C7-C8-C9-C10 -122°, 1.05

**CO[C@H]1CCN[C@H]1/C=C/[Si](C)(C)C**

1: C1-O2-C3-C4 78°; N6-C7-C8-C9 -14°; C8-C9-Si10-C11 -2°, 0.00
2: C1-O2-C3-C4 173°; N6-C7-C8-C9 -117°; C8-C9-Si10-C11 -122°, 0.12
3: C1-O2-C3-C4 171°; N6-C7-C8-C9 -3°; C8-C9-Si10-C11 -118°, 0.38
4: C1-O2-C3-C4 71°; N6-C7-C8-C9 -2°; C8-C9-Si10-C11 -119°, 0.51
5: C1-O2-C3-C4 80°; N6-C7-C8-C9 -127°; C8-C9-Si10-C11 -1°, 1.09

**CO[C@H]1CCN[C@@H]1/C=C\[Si](C)(C)C**

1: C1-O2-C3-C4 80°; N6-C7-C8-C9 149°; C8-C9-Si10-C11 -146°, 0.00
2: C1-O2-C3-C4 169°; N6-C7-C8-C9 -5°; C8-C9-Si10-C11 177°, 0.61
3: C1-O2-C3-C4 79°; N6-C7-C8-C9 -4°; C8-C9-Si10-C11 -68°, 0.75
4: C1-O2-C3-C4 170°; N6-C7-C8-C9 99°; C8-C9-Si10-C11 -175°, 1.12
5: C1-O2-C3-C4 78°; N6-C7-C8-C9 -20°; C8-C9-Si10-C11 76°, 1.20

**C[C@H]1CCCC[C@H]1[C@@H](O)c1csc2c1NCNCCC2**

1: C6-C7-C8-O9 -179°; C7-C8-O9-H35 176°; C7-C8-C10-C11 113°; C1 on C2 axial; C8 on C7 equatorial; hydrogen bond N15-H···O9 2.27 Å, 0.00
2: C6-C7-C8-O9 177°; C7-C8-O9-H35 177°; C7-C8-C10-C11 108°; C1 on C2 axial; C8 on C7 equatorial, 1.32
3: C6-C7-C8-O9 -155°; C7-C8-O9-H35 -178°; C7-C8-C10-C11 113°; C1 on C2 equatorial; C8 on C7 axial; hydrogen bond N15-H···O9 2.16 Å, 1.63
4: C6-C7-C8-O9 -162°; C7-C8-O9-H35 177°; C7-C8-C10-C11 113°; C1 on C2 equatorial; C8 on C7 axial; hydrogen bond N15-H···O9 2.21 Å, 1.97

**C[C@H]1CCCC[C@@H]1[C@H](O)c1csc2c1NCNCCC2**

1: C6-C7-C8-O9 154°; C7-C8-O9-H35 177°; C7-C8-C10-C11 -114°; C1 on C2 equatorial; C8 on C7 equatorial; hydrogen bond N15-H···O9 2.20 Å, 0.00
2: C6-C7-C8-O9 65°; C7-C8-O9-H35 57°; C7-C8-C10-C11 -88°; C1 on C2 equatorial; C8 on C7 equatorial; hydrogen bond N15-H···O9 2.01 Å, 1.11
3: C6-C7-C8-O9 -77°; C7-C8-O9-H35 56°; C7-C8-C10-C11 121°; C1 on C2 equatorial; C8 on C7 equatorial, 1.29
4: C6-C7-C8-O9 157°; C7-C8-O9-H35 -170°; C7-C8-C10-C11 85°; C1 on C2 equatorial; C8 on C7 equatorial, 1.80
5: C6-C7-C8-O9 56°; C7-C8-O9-H35 -80°; C7-C8-C10-C11 14°; C1 on C2 equatorial; C8 on C7 equatorial, 1.85